Bonds broken and formed (calculated, gas phase, 298.15 K, bond dissociation enthalpies in kcal/mol, ±0.6 kcal/mol)

O=Cc1ccc(C2CC2)cc1 + Br (hydrogen bromide) → O=Cc1ccc(Br)cc1 + C1CC1 (cyclopropane)
Broken: C-C in O=Cc1ccc(C2CC2)cc1 113.4, Br-H in Br (hydrogen bromide) 87.2
Formed: C-Br in O=Cc1ccc(Br)cc1 81.9, C-H in C1CC1 (cyclopropane) 108.7
ΔH = 200.6 - 190.6 = 10.0 kcal/mol

OCCCCc1ccncc1 + CCl (chloromethane) → C (methane) + OCCCCc1ccnc(Cl)c1
Broken: H-C in OCCCCc1ccncc1 107.1, C-Cl in CCl (chloromethane) 83.6
Formed: H-C in C (methane) 104.7, C-Cl in OCCCCc1ccnc(Cl)c1 92.9
ΔH = 190.7 - 197.6 = -6.9 kcal/mol